## Tautomeric equilibria, computed (isolated molecules, 298.15 K, ±0.4 kcal/mol)

tautomer A	tautomer B	ΔH (A to B) (kcal/mol)	ΔG (A to B) (kcal/mol)
Cc1ccc(C(O)C=CO)cc1	Cc1ccc(C(O)CC=O)cc1	-7.7	-7.9
O=C(C=CCO)C1CC1	OCC=CC(O)=C1CC1	20.9	20.6
CSC(C)CCC=O	CSC(C)CC=CO	9.5	8.3